Calculated tautomeric equilibria (isolated molecules, 298.15 K, ±0.4 kcal/mol)

{"tautomer_a": "NC1=C(O)OC(Cl)C1", "tautomer_b": "NC1CC(Cl)OC1=O", "delta_h_a_to_b_kcal_per_mol": -23.9, "delta_g_a_to_b_kcal_per_mol": -23.2}
{"tautomer_a": "N=C1CC(Cl)OC1O", "tautomer_b": "NC1CC(Cl)OC1=O", "delta_h_a_to_b_kcal_per_mol": -17.5, "delta_g_a_to_b_kcal_per_mol": -17.7}
{"tautomer_a": "NC1=CC(Cl)OC1O", "tautomer_b": "NC1CC(Cl)OC1=O", "delta_h_a_to_b_kcal_per_mol": -16.1, "delta_g_a_to_b_kcal_per_mol": -15.8}
{"tautomer_a": "NC1CC(F)=C(O)O1", "tautomer_b": "NC1CC(F)C(=O)O1", "delta_h_a_to_b_kcal_per_mol": -27.8, "delta_g_a_to_b_kcal_per_mol": -27.3}
{"tautomer_a": "NC1=CC(F)OC1O", "tautomer_b": "NC1CC(F)OC1=O", "delta_h_a_to_b_kcal_per_mol": -16.8, "delta_g_a_to_b_kcal_per_mol": -16.7}
{"tautomer_a": "N=C1CC(F)OC1O", "tautomer_b": "NC1CC(F)OC1=O", "delta_h_a_to_b_kcal_per_mol": -17.8, "delta_g_a_to_b_kcal_per_mol": -17.7}
{"tautomer_a": "NC1=C(O)OC(F)C1", "tautomer_b": "NC1CC(F)OC1=O", "delta_h_a_to_b_kcal_per_mol": -22.5, "delta_g_a_to_b_kcal_per_mol": -22.4}
{"tautomer_a": "NC1=CC(N)OC1O", "tautomer_b": "NC1CC(N)C(=O)O1", "delta_h_a_to_b_kcal_per_mol": -19.1, "delta_g_a_to_b_kcal_per_mol": -18.4}
{"tautomer_a": "NC1=C(O)OC(N)C1", "tautomer_b": "NC1CC(N)C(=O)O1", "delta_h_a_to_b_kcal_per_mol": -23.3, "delta_g_a_to_b_kcal_per_mol": -22.5}
{"tautomer_a": "N=C1CC(N)OC1O", "tautomer_b": "NC1CC(N)C(=O)O1", "delta_h_a_to_b_kcal_per_mol": -20.0, "delta_g_a_to_b_kcal_per_mol": -20.0}
{"tautomer_a": "NC1CC(=O)C(O)O1", "tautomer_b": "NC1CC(O)C(=O)O1", "delta_h_a_to_b_kcal_per_mol": -15.1, "delta_g_a_to_b_kcal_per_mol": -15.3}
{"tautomer_a": "NC1CC(O)=C(O)O1", "tautomer_b": "NC1CC(O)C(=O)O1", "delta_h_a_to_b_kcal_per_mol": -27.8, "delta_g_a_to_b_kcal_per_mol": -26.8}
{"tautomer_a": "NC1C=C(O)C(O)O1", "tautomer_b": "NC1CC(O)C(=O)O1", "delta_h_a_to_b_kcal_per_mol": -22.6, "delta_g_a_to_b_kcal_per_mol": -22.3}
{"tautomer_a": "NC1C=C(S)C(O)O1", "tautomer_b": "NC1CC(S)C(=O)O1", "delta_h_a_to_b_kcal_per_mol": -22.6, "delta_g_a_to_b_kcal_per_mol": -22.2}
{"tautomer_a": "NC1CC(S)=C(O)O1", "tautomer_b": "NC1CC(S)C(=O)O1", "delta_h_a_to_b_kcal_per_mol": -19.4, "delta_g_a_to_b_kcal_per_mol": -19.3}
{"tautomer_a": "NC1CC(=S)C(O)O1", "tautomer_b": "NC1CC(S)C(=O)O1", "delta_h_a_to_b_kcal_per_mol": -24.5, "delta_g_a_to_b_kcal_per_mol": -24.6}